## Conformers of CO[C@H]1C[C@@H]1C1CC1, computed (isolated molecules, atoms numbered as in the SMILES, hydrogens last, machine-learned potential, ±0.1 kcal/mol)

{"conformer": "1", "shape": "C1-O2-C3-C4 -152°; C4-C5-C6-C7 -17°", "delta_e_kcal_per_mol": 0.00}
{"conformer": "2", "shape": "C1-O2-C3-C4 81°; C4-C5-C6-C7 -12°", "delta_e_kcal_per_mol": 0.05}
{"conformer": "3", "shape": "C1-O2-C3-C4 -151°; C4-C5-C6-C7 -133°", "delta_e_kcal_per_mol": 0.17}
{"conformer": "4", "shape": "C1-O2-C3-C4 -152°; C4-C5-C6-C7 107°", "delta_e_kcal_per_mol": 0.48}
{"conformer": "5", "shape": "C1-O2-C3-C4 82°; C4-C5-C6-C7 111°", "delta_e_kcal_per_mol": 0.59}